## Calculated isomers of C7H18O2SSi (isolated molecules, 298.15 K, ±0.2 kcal/mol)

{"isomer": "C[S@@](=O)[C@H](CO)C[Si](C)(C)C", "enthalpy_above_the_lowest_of_these_kcal_per_mol": 0.0}
{"isomer": "C[S@@](=O)[C@@H](CO)C[Si](C)(C)C", "enthalpy_above_the_lowest_of_these_kcal_per_mol": 1.0}